Molecules relaxed and distorted: computed positions (Å); atoms in the order of the SMILES, hydrogens last

**FC(F)(F)O/C=C/C=C\Oc1ccccc1**

0.706 eV higher:
atom x y z
F1 3.525 5.090 -1.540
C2 2.369 4.587 -1.935
F3 1.456 5.576 -1.927
F4 2.502 4.237 -3.239
O5 2.054 3.571 -1.141
C6 0.828 2.967 -1.463
C7 0.441 1.918 -0.735
C8 -0.788 1.162 -1.053
C9 -1.231 0.128 -0.347
O10 -0.576 -0.301 0.734
C11 -0.692 -1.624 1.117
C12 -0.525 -1.920 2.411
C13 -0.580 -3.272 2.841
C14 -0.824 -4.318 1.900
C15 -0.986 -3.952 0.525
C16 -0.838 -2.570 0.182
H17 0.263 3.362 -2.287
H18 1.096 1.527 0.042
H19 -1.419 1.530 -1.842
H20 -2.143 -0.358 -0.528
H21 -0.335 -1.164 3.193
H22 -0.482 -3.538 3.942
H23 -0.880 -5.282 2.229
H24 -1.155 -4.656 -0.176
H25 -0.951 -2.391 -0.893

Relaxed:
atom x y z
F1 3.504 5.082 -1.531
C2 2.356 4.596 -1.953
F3 1.442 5.570 -1.921
F4 2.489 4.235 -3.231
O5 2.025 3.560 -1.163
C6 0.828 2.931 -1.468
C7 0.442 1.875 -0.756
C8 -0.795 1.177 -1.032
C9 -1.232 0.129 -0.327
O10 -0.560 -0.305 0.780
C11 -0.674 -1.634 1.107
C12 -0.513 -1.957 2.449
C13 -0.584 -3.285 2.844
C14 -0.820 -4.287 1.907
C15 -0.972 -3.952 0.568
C16 -0.895 -2.625 0.156
H17 0.267 3.357 -2.288
H18 1.069 1.523 0.052
H19 -1.417 1.515 -1.849
H20 -2.155 -0.390 -0.550
H21 -0.339 -1.163 3.161
H22 -0.463 -3.537 3.887
H23 -0.881 -5.320 2.218
H24 -1.142 -4.725 -0.168
H25 -0.982 -2.369 -0.890

**CC/C(CCN)=N\O**

0.190 eV higher:
atom x y z
C1 1.356 2.002 -0.905
C2 1.215 0.733 -0.073
C3 -0.034 -0.031 -0.478
C4 -1.293 0.089 0.348
C5 -1.162 -0.703 1.702
N6 -1.134 -2.150 1.539
N7 -0.052 -0.866 -1.473
O8 1.157 -0.927 -2.148
H9 0.447 2.616 -0.750
H10 1.447 1.770 -1.976
H11 2.189 2.579 -0.621
H12 1.142 1.030 0.978
H13 2.096 0.111 -0.220
H14 -2.105 -0.260 -0.235
H15 -1.422 1.159 0.621
H16 -0.330 -0.334 2.242
H17 -2.058 -0.432 2.285
H18 -0.357 -2.396 0.944
H19 -1.986 -2.480 1.110
H20 0.940 -1.557 -2.847

Relaxed:
atom x y z
C1 1.316 2.006 -0.917
C2 1.202 0.734 -0.078
C3 -0.020 -0.049 -0.457
C4 -1.269 0.098 0.355
C5 -1.181 -0.677 1.678
N6 -1.112 -2.124 1.545
N7 -0.082 -0.855 -1.450
O8 1.154 -0.929 -2.129
H9 0.433 2.634 -0.797
H10 1.416 1.755 -1.971
H11 2.185 2.588 -0.617
H12 1.137 0.993 0.979
H13 2.087 0.118 -0.221
H14 -2.120 -0.266 -0.221
H15 -1.429 1.159 0.568
H16 -0.306 -0.345 2.240
H17 -2.050 -0.433 2.289
H18 -0.358 -2.377 0.917
H19 -1.958 -2.470 1.111
H20 0.959 -1.559 -2.826

**CO[C@](O)(CF)C(F)(F)F**

Relaxed:
atom x y z
C1 0.325 0.262 2.047
O2 -0.277 0.719 0.836
C3 0.085 0.072 -0.341
O4 1.456 -0.061 -0.511
C5 -0.530 0.899 -1.467
F6 0.263 2.023 -1.626
C7 -0.477 -1.362 -0.392
F8 0.072 -2.143 0.534
F9 -1.796 -1.343 -0.188
F10 -0.259 -1.927 -1.580
H11 0.252 1.091 2.743
H12 -0.212 -0.597 2.446
H13 1.369 0.002 1.891
H14 1.786 0.799 -0.795
H15 -1.532 1.217 -1.196
H16 -0.524 0.349 -2.403

1.029 eV higher:
atom x y z
C1 0.339 0.096 1.909
O2 -0.277 0.719 0.836
C3 0.085 0.072 -0.341
O4 1.456 -0.061 -0.511
C5 -0.530 0.899 -1.467
F6 0.263 2.023 -1.626
C7 -0.477 -1.362 -0.392
F8 0.072 -2.143 0.534
F9 -1.796 -1.343 -0.188
F10 -0.259 -1.927 -1.580
H11 0.252 1.091 2.743
H12 -0.212 -0.597 2.446
H13 1.369 0.002 1.891
H14 1.786 0.799 -0.795
H15 -1.532 1.217 -1.196
H16 -0.524 0.349 -2.403